# Isomers, computed (gas phase, 298.15 K, ±1.8 kJ/mol)

## C8H11F5

isomer,relative enthalpy (kJ/mol)
FC(F)[C@@H]1CC[C@@H](C(F)(F)F)CC1,0
FC(F)(F)C(F)(F)C1CCCCC1,33

## C13H18N4O2

isomer,relative enthalpy (kJ/mol)
O/N=C\c1ncc(CC[C@H]2CC[C@H]3NCO[C@@H]23)cn1,0
O/N=C/c1ncc(CC[C@H]2CC[C@H]3NCO[C@@H]23)cn1,6
O/N=C/c1ncc(CC[C@H]2CC[C@H]3NCO[C@H]23)cn1,64
O/N=C/c1ncc(CC[C@H]2CC[C@@H]3NCO[C@@H]23)cn1,73